Effects of one substituent (calculated, isolated molecules, 298.15 K, ±0.6 kcal/mol)

Bond dissociation enthalpy

substituent,molecule,product,bond dissociation enthalpy (kcal/mol)
dimethylamino,COc1ccc(N(C)C)[nH]1,COC1=CC=C(N(C)C)[N]1 + [H],66.5
amino,COc1ccc(N)[nH]1,COC1=CC=C(N)[N]1 + [H],68.1
hydroxy,COc1ccc(O)[nH]1,COC1=CC=C(O)[N]1 + [H],68.1
methoxy,COc1ccc(OC)[nH]1,COC1=CC=C(OC)[N]1 + [H],72.2
fluoro,COc1ccc(F)[nH]1,COC1=CC=C(F)[N]1 + [H],72.4
mercapto,COc1ccc(S)[nH]1,COC1=CC=C(S)[N]1 + [H],72.6
acetamido,COc1ccc(NC(C)=O)[nH]1,COC1=CC=C(NC(C)=O)[N]1 + [H],73.1
acetoxy,COc1ccc(OC(C)=O)[nH]1,COC1=CC=C(OC(C)=O)[N]1 + [H],75.2
phenyl,COc1ccc(-c2ccccc2)[nH]1,COC1=CC=C(c2ccccc2)[N]1 + [H],75.5
cyclopropyl,COc1ccc(C2CC2)[nH]1,COC1=CC=C(C2CC2)[N]1 + [H],75.6
methylthio,COc1ccc(SC)[nH]1,COC1=CC=C(SC)[N]1 + [H],76.0
chloro,COc1ccc(Cl)[nH]1,COC1=CC=C(Cl)[N]1 + [H],76.2
vinyl,C=Cc1ccc(OC)[nH]1,C=CC1=CC=C(OC)[N]1 + [H],76.4
bromo,COc1ccc(Br)[nH]1,COC1=CC=C(Br)[N]1 + [H],77.0
isopropyl,COc1ccc(C(C)C)[nH]1,COC1=CC=C(C(C)C)[N]1 + [H],78.0
tert-butyl,COc1ccc(C(C)(C)C)[nH]1,COC1=CC=C(C(C)(C)C)[N]1 + [H],78.1
methyl,COc1ccc(C)[nH]1,COC1=CC=C(C)[N]1 + [H],78.2
ethyl,CCc1ccc(OC)[nH]1,CCC1=CC=C(OC)[N]1 + [H],78.3
hydroxymethyl,COc1ccc(CO)[nH]1,COC1=CC=C(CO)[N]1 + [H],78.9
benzyl,COc1ccc(Cc2ccccc2)[nH]1,COC1=CC=C(Cc2ccccc2)[N]1 + [H],78.9
ethynyl,C#Cc1ccc(OC)[nH]1,C#CC1=CC=C(OC)[N]1 + [H],79.5
aminomethyl,COc1ccc(CN)[nH]1,COC1=CC=C(CN)[N]1 + [H],80.0
H,COc1ccc[nH]1,COC1=CC=C[N]1 + [H],81.0
carbamoyl,COc1ccc(C(N)=O)[nH]1,COC1=CC=C(C(N)=O)[N]1 + [H],81.6
cyano,COc1ccc(C#N)[nH]1,COC1=CC=C(C#N)[N]1 + [H],82.2
trifluoromethyl,COc1ccc(C(F)(F)F)[nH]1,COC1=CC=C(C(F)(F)F)[N]1 + [H],82.4
methylsulfonyl,COc1ccc(S(C)(=O)=O)[nH]1,COC1=CC=C(S(C)(=O)=O)[N]1 + [H],84.5
acetyl,COc1ccc(C(C)=O)[nH]1,COC1=CC=C(C(C)=O)[N]1 + [H],84.7
nitro,COc1ccc([N+](=O)[O-])[nH]1,COC1=CC=C([N+](=O)[O-])[N]1 + [H],85.0
formyl,COc1ccc(C=O)[nH]1,COC1=CC=C(C=O)[N]1 + [H],85.4
methoxycarbonyl,COC(=O)c1ccc(OC)[nH]1,COC(=O)C1=CC=C(OC)[N]1 + [H],86.2
carboxy,COc1ccc(C(=O)O)[nH]1,COC1=CC=C(C(=O)O)[N]1 + [H],86.6

substituent,molecule,product,bond dissociation enthalpy (kcal/mol)
H,CC(C)OC(=O)Cc1ccc(Cl)cc1,CC(C)OC(=O)[CH]c1ccc(Cl)cc1 + [H],84.2
bromo,CC(CBr)OC(=O)Cc1ccc(Cl)cc1,CC(CBr)OC(=O)[CH]c1ccc(Cl)cc1 + [H],84.6
trifluoromethyl,CC(CC(F)(F)F)OC(=O)Cc1ccc(Cl)cc1,CC(CC(F)(F)F)OC(=O)[CH]c1ccc(Cl)cc1 + [H],85.9
dimethylamino,CC(CN(C)C)OC(=O)Cc1ccc(Cl)cc1,CC(CN(C)C)OC(=O)[CH]c1ccc(Cl)cc1 + [H],86.0
isopropenyl,C=C(C)CC(C)OC(=O)Cc1ccc(Cl)cc1,C=C(C)CC(C)OC(=O)[CH]c1ccc(Cl)cc1 + [H],86.1
acetamido,CC(=O)NCC(C)OC(=O)Cc1ccc(Cl)cc1,CC(=O)NCC(C)OC(=O)[CH]c1ccc(Cl)cc1 + [H],86.5

Hydrolysis of the C(=O)-N bond with O

substituent,molecule,product,reaction enthalpy (kcal/mol)
fluoro,O=C(NCF)c1cccc(Cl)c1,NCF + O=C(O)c1cccc(Cl)c1,-0.1
chloro,O=C(NCCl)c1cccc(Cl)c1,NCCl + O=C(O)c1cccc(Cl)c1,0.6
bromo,O=C(NCBr)c1cccc(Cl)c1,NCBr + O=C(O)c1cccc(Cl)c1,0.6
cyano,N#CCNC(=O)c1cccc(Cl)c1,N#CCN + O=C(O)c1cccc(Cl)c1,2.3
trifluoromethyl,O=C(NCC(F)(F)F)c1cccc(Cl)c1,NCC(F)(F)F + O=C(O)c1cccc(Cl)c1,2.6
nitro,O=C(NC[N+](=O)[O-])c1cccc(Cl)c1,NC[N+](=O)[O-] + O=C(O)c1cccc(Cl)c1,3.0
methoxy,COCNC(=O)c1cccc(Cl)c1,COCN + O=C(O)c1cccc(Cl)c1,3.5
ethynyl,C#CCNC(=O)c1cccc(Cl)c1,C#CCN + O=C(O)c1cccc(Cl)c1,4.1
acetoxy,CC(=O)OCNC(=O)c1cccc(Cl)c1,CC(=O)OCN + O=C(O)c1cccc(Cl)c1,4.3
methylsulfonyl,CS(=O)(=O)CNC(=O)c1cccc(Cl)c1,CS(=O)(=O)CN + O=C(O)c1cccc(Cl)c1,4.7
mercapto,O=C(NCS)c1cccc(Cl)c1,NCS + O=C(O)c1cccc(Cl)c1,4.9
methylthio,CSCNC(=O)c1cccc(Cl)c1,CSCN + O=C(O)c1cccc(Cl)c1,5.1
carboxy,O=C(O)CNC(=O)c1cccc(Cl)c1,NCC(=O)O + O=C(O)c1cccc(Cl)c1,5.2
hydroxymethyl,O=C(NCCO)c1cccc(Cl)c1,NCCO + O=C(O)c1cccc(Cl)c1,5.3
vinyl,C=CCNC(=O)c1cccc(Cl)c1,C=CCN + O=C(O)c1cccc(Cl)c1,5.4
hydroxy,O=C(NCO)c1cccc(Cl)c1,NCO + O=C(O)c1cccc(Cl)c1,5.5
methoxycarbonyl,COC(=O)CNC(=O)c1cccc(Cl)c1,COC(=O)CN + O=C(O)c1cccc(Cl)c1,5.6
dimethylamino,CN(C)CNC(=O)c1cccc(Cl)c1,CN(C)CN + O=C(O)c1cccc(Cl)c1,5.6
formyl,O=CCNC(=O)c1cccc(Cl)c1,NCC=O + O=C(O)c1cccc(Cl)c1,5.8
H,CNC(=O)c1cccc(Cl)c1,CN + O=C(O)c1cccc(Cl)c1,5.9
amino,NCNC(=O)c1cccc(Cl)c1,NCN + O=C(O)c1cccc(Cl)c1,6.0
cyclopropyl,O=C(NCC1CC1)c1cccc(Cl)c1,NCC1CC1 + O=C(O)c1cccc(Cl)c1,6.0
methyl,CCNC(=O)c1cccc(Cl)c1,CCN + O=C(O)c1cccc(Cl)c1,6.1
phenyl,O=C(NCc1ccccc1)c1cccc(Cl)c1,NCc1ccccc1 + O=C(O)c1cccc(Cl)c1,6.1
ethyl,CCCNC(=O)c1cccc(Cl)c1,CCCN + O=C(O)c1cccc(Cl)c1,6.3
acetyl,CC(=O)CNC(=O)c1cccc(Cl)c1,CC(=O)CN + O=C(O)c1cccc(Cl)c1,6.6
isopropyl,CC(C)CNC(=O)c1cccc(Cl)c1,CC(C)CN + O=C(O)c1cccc(Cl)c1,6.7
tert-butyl,CC(C)(C)CNC(=O)c1cccc(Cl)c1,CC(C)(C)CN + O=C(O)c1cccc(Cl)c1,6.9
benzyl,O=C(NCCc1ccccc1)c1cccc(Cl)c1,NCCc1ccccc1 + O=C(O)c1cccc(Cl)c1,7.1
aminomethyl,NCCNC(=O)c1cccc(Cl)c1,NCCN + O=C(O)c1cccc(Cl)c1,7.2